Distorted molecules: computed positions (Å) and forces (eV/Å, ±0.009); atoms in the order of the SMILES, hydrogens last

# O=c1ccn([SiH3])cc1

Energy above the relaxed shape: 0.159 eV

atom	x (Å)	y (Å)	z (Å)	Fx (eV/Å)	Fy (eV/Å)	Fz (eV/Å)
O1	1.249	-1.515	-2.795	0.675	-0.799	-1.540
C2	0.836	-0.962	-1.810	-1.259	0.584	0.706
C3	-0.547	-0.429	-1.732	1.551	-0.928	-0.234
C4	-1.004	0.126	-0.626	-0.481	1.068	1.357
N5	-0.217	0.339	0.499	0.220	-0.344	-0.098
Si6	-0.908	0.948	2.005	0.303	-0.033	-0.864
C7	1.088	-0.134	0.435	-0.062	0.146	1.275
C8	1.618	-0.783	-0.612	-0.647	0.689	-0.165
H9	-1.175	-0.582	-2.561	-0.589	-0.055	-0.880
H10	-2.008	0.521	-0.548	-0.050	-0.085	-0.007
H11	0.185	1.599	2.671	0.516	0.240	0.450
H12	-1.920	1.914	1.633	-0.382	0.202	-0.113
H13	-1.463	-0.118	2.800	-0.244	-0.435	0.346
H14	1.677	-0.003	1.349	-0.264	0.147	-0.331
H15	2.642	-1.050	-0.623	0.713	-0.397	0.097

# Cc1ccc([C@@H]2N[C@H]2[C@@H]2CO2)cc1

Energy above the relaxed shape: 0.512 eV

atom	x (Å)	y (Å)	z (Å)	Fx (eV/Å)	Fy (eV/Å)	Fz (eV/Å)
C1	0.443	2.924	3.316	-0.764	-0.093	2.410
C2	0.342	2.066	2.144	-2.135	-1.101	-2.668
C3	1.387	1.290	1.664	0.560	1.380	2.290
C4	1.307	0.517	0.567	-0.790	-1.605	-3.216
C5	0.131	0.448	-0.225	-1.345	1.061	1.757
C6	-0.008	-0.460	-1.394	1.468	0.819	0.057
N7	-1.138	-0.244	-2.305	-0.563	-0.424	2.096
C8	-1.021	-1.501	-1.445	-0.121	0.013	-1.629
C9	-0.761	-2.807	-2.147	-1.355	1.331	0.242
C10	0.462	-3.511	-1.923	0.318	-1.532	0.323
O11	0.260	-2.781	-3.113	0.640	0.489	-0.678
C12	-1.015	1.219	0.246	2.061	-1.550	-1.369
C13	-0.881	1.985	1.367	1.213	0.786	1.520
H14	-0.523	3.439	3.564	0.895	-0.419	-0.378
H15	1.215	3.659	3.201	0.362	0.470	-0.001
H16	0.704	2.307	4.230	-0.205	0.698	-0.920
H17	2.308	1.334	2.231	0.183	-0.117	-0.089
H18	2.173	-0.047	0.201	-0.226	0.191	0.333
H19	0.960	-0.666	-1.861	-0.351	-0.198	0.001
H20	-0.843	-0.468	-3.217	0.473	-0.451	-1.328
H21	-1.746	-1.536	-0.671	-0.512	0.012	0.571
H22	-1.643	-3.320	-2.499	-0.150	-0.221	0.190
H23	1.151	-3.099	-1.209	0.348	0.078	0.073
H24	0.451	-4.592	-2.059	0.259	0.202	0.116
H25	-1.917	1.200	-0.349	-0.042	0.033	0.095
H26	-1.714	2.595	1.671	-0.223	0.143	0.205

# C=CCCC(=O)/N=C\c1ccc(N)cc1

Energy above the relaxed shape: 8.123 eV

atom	x (Å)	y (Å)	z (Å)	Fx (eV/Å)	Fy (eV/Å)	Fz (eV/Å)
C1	2.825	-1.961	-0.607	0.810	-0.973	2.119
C2	2.605	-0.785	-1.159	-0.880	-4.711	-3.836
C3	2.028	-0.796	-2.560	-0.744	-2.414	0.709
C4	0.649	-0.290	-2.470	-1.922	3.137	-1.724
C5	0.540	1.231	-2.043	-4.992	-5.589	-1.833
O6	1.493	1.832	-1.905	6.294	4.760	1.367
N7	-0.730	1.757	-2.182	-6.059	0.564	4.647
C8	-1.836	1.683	-0.985	18.653	-6.379	-1.894
C9	-1.475	1.042	0.273	-4.404	3.940	-0.319
C10	-0.169	0.755	0.846	-3.200	3.661	-10.558
C11	-0.182	0.211	1.930	-1.440	-5.192	11.165
C12	-1.329	-0.028	2.824	-1.309	0.628	-0.965
N13	-1.325	-0.462	4.154	2.860	-3.420	0.780
C14	-2.535	0.283	2.321	-5.847	4.801	-2.150
C15	-2.725	1.135	1.032	10.144	-6.340	4.801
H16	2.486	-2.911	-1.075	0.571	0.867	0.314
H17	3.353	-2.014	0.384	-0.827	-0.191	-0.959
H18	2.770	0.116	-0.818	1.258	4.234	2.206
H19	1.891	-1.888	-2.959	0.841	1.886	0.636
H20	2.588	-0.194	-3.248	0.388	0.176	-0.332
H21	-0.105	-0.767	-1.923	-0.534	-1.492	1.319
H22	0.168	-0.251	-3.458	0.219	-0.057	-0.115
H23	-2.603	2.079	-1.180	-10.823	5.395	-2.950
H24	0.555	0.795	0.067	1.203	-0.010	0.550
H25	0.569	-0.310	2.378	3.162	-0.699	0.719
H26	-0.485	-1.200	4.272	-2.564	2.152	0.076
H27	-2.219	-0.918	4.513	1.701	0.975	-1.148
H28	-3.575	0.425	2.895	2.634	-1.229	-0.488
H29	-3.584	1.364	0.665	-5.192	1.522	-2.139